Conformers, computed (gas phase, atoms numbered as in the SMILES, hydrogens last, ±0.004 eV):

**COc1ccc([S@](C)=O)s1**

conformer	shape	relative energy (eV)
1	C1-O2-C3-C4 0°; C5-C6-S7-C8 115°	0.000
2	C1-O2-C3-C4 178°; C5-C6-S7-C8 113°	0.040

**COc1ccc([SiH3])s1**

conformer	shape	relative energy (eV)
1	C1-O2-C3-C4 0°	0.000
2	C1-O2-C3-C4 180°	0.021

**COc1cccs1**

conformer	shape	relative energy (eV)
1	C1-O2-C3-C4 0°	0.000
2	C1-O2-C3-C4 179°	0.033

**CP(C)c1ccc(-c2ccc(F)cc2)s1**

conformer	shape	relative energy (eV)
1	C1-P2-C4-C5 -137°; C6-C7-C8-C9 -30°	0.000
2	C1-P2-C4-C5 -56°; C6-C7-C8-C9 -29°	0.060
3	C1-P2-C4-C5 52°; C6-C7-C8-C9 152°	0.077

**CP(C)c1ccc(-c2ccccc2)s1**

conformer	shape	relative energy (eV)
1	C1-P2-C4-C5 134°; C6-C7-C8-C9 154°	0.000
2	C1-P2-C4-C5 -56°; C6-C7-C8-C9 152°	0.062
3	C1-P2-C4-C5 -155°; C6-C7-C8-C9 -27°	0.081

**CP(C)c1ccc(C(C)(C)C)s1**

conformer	shape	relative energy (eV)
1	C1-P2-C4-C5 -129°; C6-C7-C8-C9 0°	0.000
2	C1-P2-C4-C5 -10°; C6-C7-C8-C9 -123°	0.065
3	C1-P2-C4-C5 -51°; C6-C7-C8-C9 1°	0.067
4	C1-P2-C4-C5 -110°; C6-C7-C8-C9 105°	0.068